Calculated electron affinities of radicals (gas phase, 298.15 K, ±2 kJ/mol)

| radical | anion | electron affinity (kJ/mol) |
| --- | --- | --- |
| [C]#CCN(C=O)CO | [C-]#CCN(C=O)CO | 366.9 |
| C#CCN(C=O)C[O] | C#CCN(C=O)C[O-] | 274.2 |
| [CH2]C(=O)NC1CCC=C1N | [CH2-]C(=O)NC1CCC=C1N | 176.2 |
| CC(=O)[N]C1CCC=C1N | CC(=O)[N-]C1CCC=C1N | 279.4 |
| CC(=O)NC1CCC=C1[NH] | CC(=O)NC1CCC=C1[NH-] | 160.8 |
| CN(C)C(CO)[N]C(=O)c1ccccc1 | CN(C)C(CO)[N-]C(=O)c1ccccc1 | 325.4 |